## Calculated enthalpies of isomers of C6H11NS (gas phase, 298.15 K, ±0.18 kcal/mol)

isomer                 enthalpy above the lowest of these (kcal/mol)
N[C@@H]1C=CCC[C@H]1S   0.0
N[C@@H]1C=CCC[C@@H]1S  0.9